# Isomers of C5H11NO2 (calculated, isolated molecules, 298.15 K, from a machine-learned potential, ±0.008 eV)

isomer,enthalpy above the lowest of these (eV)
CO[C@H]1CO[C@@H](N)C1,0.000
CO[C@H]1CO[C@H](N)C1,0.027